Vibrations, computed (isolated molecules, harmonic)

OCc1nc(F)c[nH]1, C4H5FN2O:

Harmonic vibrations (cm^-1): 23, 166, 204, 216, 348, 382, 523, 582, 651, 667, 696, 719, 744, 1005, 1028, 1050, 1093, 1105, 1200, 1246, 1270, 1334, 1396, 1448, 1506, 1526, 1597, 1630, 3034, 3074, 3307, 3672, 3879
Zero-point energy: 253 kJ/mol
Entropy at 298.15 K (vibrations below 60 cm^-1 counted as 60): 354.0 J/(mol K)
Rotational constants (GHz): 6.784, 1.260, 1.070

OCc1ncc[nH]1, C4H6N2O:

Harmonic vibrations (cm^-1): 56, 177, 278, 352, 459, 569, 650, 676, 743, 754, 873, 930, 978, 987, 1067, 1101, 1134, 1172, 1199, 1289, 1358, 1401, 1419, 1485, 1511, 1522, 1596, 3064, 3112, 3262, 3288, 3670, 3835
Zero-point energy: 275 kJ/mol
Entropy at 298.15 K (vibrations below 60 cm^-1 counted as 60): 332.9 J/(mol K)
Rotational constants (GHz): 7.273, 2.024, 1.655